Electron affinities of radicals (calculated, isolated molecules, 298.15 K, ±0.5 kcal/mol):

radical,anion,electron affinity (kcal/mol)
CN(C=O)C[O],CN(C=O)C[O-],62.2
CN(CC[O])C(=O)CC#N,CN(CC[O-])C(=O)CC#N,67.4
CN(CCO)C(=O)[CH]C#N,CN(CCO)C(=O)[CH-]C#N,68.4
COC(=O)c1cc2ccc(C([O])=O)cc2o1,COC(=O)c1cc2ccc(C(=O)[O-])cc2o1,88.1
CP(C)C1CCC1C[NH],CP(C)C1CCC1C[NH-],25.4
C[C](C#N)CS(C)(=O)=O,C[C-](C#N)CS(C)(=O)=O,48.3
CC(C#N)[CH]S(C)(=O)=O,CC(C#N)[CH-]S(C)(=O)=O,61.2
[CH2]S(=O)(=O)CC(C)C#N,[CH2-]S(=O)(=O)CC(C)C#N,62.4
[CH2]C(=O)C1CCC(C=O)C1=O,[CH2-]C(=O)C1CCC(C=O)C1=O,56.4
CC(=O)[C]1CCC(C=O)C1=O,CC(=O)[C-]1CCC(C=O)C1=O,69.1
CC(=O)C1CC[C](C=O)C1=O,CC(=O)C1CC[C-](C=O)C1=O,69.9